Computed bond dissociation enthalpy by substituent (gas phase, 298.15 K, ±2 kJ/mol):

substituent: molecule, product, bond dissociation enthalpy (kJ/mol)
carboxy: CN(C)CC(=O)OCC(=O)O, CN(C)C[C]=O + [O]CC(=O)O, 414.2
cyclopropyl: CN(C)CC(=O)OCC1CC1, CN(C)C[C]=O + [O]CC1CC1, 408.6
benzyl: CN(C)CC(=O)OCCc1ccccc1, CN(C)C[C]=O + [O]CCc1ccccc1, 409.5
tert-butyl: CN(C)CC(=O)OCC(C)(C)C, CN(C)C[C]=O + CC(C)(C)C[O], 407.0
fluoro: CN(C)CC(=O)OCF, CN(C)C[C]=O + [O]CF, 387.0
methylsulfonyl: CN(C)CC(=O)OCS(C)(=O)=O, CN(C)C[C]=O + CS(=O)(=O)C[O], 408.1
formyl: CN(C)CC(=O)OCC=O, CN(C)C[C]=O + [O]CC=O, 409.9
methyl: CCOC(=O)CN(C)C, CC[O] + CN(C)C[C]=O, 409.9

carbamoyl: NC(=O)[SiH2]CCc1ccccc1, NC(=O)[SiH2][CH]Cc1ccccc1 + [H], 407.1
fluoro: F[SiH2]CCc1ccccc1, F[SiH2][CH]Cc1ccccc1 + [H], 410.2
chloro: Cl[SiH2]CCc1ccccc1, Cl[SiH2][CH]Cc1ccccc1 + [H], 408.5
fluoromethyl: FC[SiH2]CCc1ccccc1, FC[SiH2][CH]Cc1ccccc1 + [H], 406.7
dimethylphosphino: CP(C)[SiH2]CCc1ccccc1, CP(C)[SiH2][CH]Cc1ccccc1 + [H], 403.3
silyl: [SiH3][SiH2]CCc1ccccc1, [SiH3][SiH2][CH]Cc1ccccc1 + [H], 404.9
H: [SiH3]CCc1ccccc1, [SiH3][CH]Cc1ccccc1 + [H], 407.2